Computed geometry (gas phase, Å, at the energy minimum):

37
C13H15N5O4
H -0.0823 1.9300 -5.4531
C 0.6310 0.2987 1.0400
H -1.6179 -0.7837 -0.8601
C -0.6566 1.4775 -0.4664
H 1.4790 2.1698 1.6137
H 1.5671 -3.7345 -1.9151
C 0.5600 -1.4004 2.6880
O -0.7073 2.8987 -3.7260
H 1.9463 1.4282 3.9351
C -1.7259 -1.5474 -0.0839
N 1.3523 -0.9652 4.9332
O 0.7967 1.3839 -2.9883
C 0.2867 -1.0031 1.3806
C -0.1688 2.0752 -2.8491
H 1.0063 3.2028 -4.8616
O -2.5808 -1.1181 0.9472
N -2.1152 2.7525 -1.5012
N -1.6316 1.7113 0.3706
H 0.8838 -1.4691 -1.3459
N -0.9123 2.1030 -1.6450
C 1.4896 0.7497 3.2275
H 1.4235 -1.9616 5.0508
H -0.4996 -2.9101 0.9919
H -0.5661 3.6449 -5.5882
C -0.0317 2.9136 -4.9957
H -2.3762 -0.1958 1.1419
N -2.5144 2.5063 -0.3180
H -2.1965 -2.4094 -0.5551
C 1.2266 1.1690 1.9342
C -0.3420 -1.9916 0.4232
H 2.0872 -0.4816 5.4207
H 0.2909 -2.4051 2.9893
C 0.5571 -2.3071 -0.7397
C 0.9352 -3.5436 -1.0598
O 0.4278 0.7564 -0.2845
C 1.1548 -0.5481 3.6183
H 0.6233 -4.3959 -0.4697

Structure: C=C[C@H](CO)c1cc(N)ccc1Oc1nnnn1C(=O)OC

52
C17H30F2N2O
H 0.6175 -3.4456 -0.9497
H -2.6050 -1.1105 -0.6282
C 4.8178 1.5509 0.2798
H -4.6679 -0.6311 2.4411
H 0.5703 -0.0985 -2.4494
H -1.0005 1.0815 -2.0451
H 0.3714 1.3621 1.0906
C 1.6685 -1.6857 -1.5395
H -3.8463 -2.2589 0.8761
H -4.0020 1.2593 1.4947
H -2.2095 3.3105 -1.1584
C 0.5205 -2.3721 -0.7793
H 1.1486 1.7525 -1.0825
F 4.0197 -1.4362 -1.5181
C 1.4585 -0.2021 -1.8282
H -2.9858 2.9120 1.0356
H -3.0633 -0.3843 3.1358
H 4.6389 1.8450 1.3120
H -3.2486 -2.6710 2.4777
F 3.1806 -3.3025 -0.7536
C 0.2874 0.5005 0.4231
H 5.1847 0.5264 0.2650
N -0.8202 -1.9399 -1.1472
C -1.9965 2.4843 0.8690
C -1.6059 -1.1587 -0.1906
C -2.0229 0.9720 1.1830
H 3.0117 -1.5545 0.1897
C -1.6085 1.2082 -1.1511
H -1.3157 3.0072 1.5384
H -0.8559 -1.5407 -2.0722
H -1.0424 -1.6050 1.8794
H 2.2871 0.1374 -2.4517
H -1.4733 -2.9939 0.8987
C -1.1958 0.3190 0.0327
H 1.7734 -2.1806 -2.5103
O 2.5733 0.8241 0.0681
H -2.6379 0.9503 -1.4107
H 0.6553 -2.2292 0.2928
C -3.6052 -0.5916 2.1996
C -1.7414 -1.9599 1.1156
C 1.3424 0.7617 -0.6517
H -1.5277 0.7722 2.1438
H -0.5531 3.0349 -0.6603
H 5.5861 2.1992 -0.1398
C 2.9686 -1.9556 -0.8197
C -3.1636 -1.9428 1.6680
H 3.1793 2.6914 -0.5452
H 3.7381 1.3539 -1.5626
H 0.6134 -0.3468 1.0279
C 3.5489 1.6594 -0.5296
N -3.4026 0.4888 1.2387
C -1.5647 2.6328 -0.6018

Structure: CCO[C@H]1C[C@@H](C(F)F)CN[C@H]2CCCN[C@@H]3CCC[C@@]32C1

23
C8H11NO3
H 1.1436 2.2159 -0.2254
C -0.1563 -0.5180 -0.9564
O 2.4628 -1.0360 2.2667
C -1.6323 -0.0585 -0.9369
C -1.5871 -0.0124 -2.4803
H 0.5360 -0.5165 -3.1177
H 1.3822 -1.5797 4.2019
H -2.3632 -0.7113 -0.4655
H -1.9210 -0.9528 -2.9152
H -2.0967 0.8094 -2.9762
O 0.3126 2.2115 2.4921
H -0.0990 -1.6083 -0.9763
N 0.7795 1.4470 0.3121
C 0.3388 -0.1638 1.5627
H -1.7179 0.9432 -0.5155
H -0.6783 -0.5208 1.7023
H 0.3038 1.0785 -2.3754
C 0.4475 1.3886 1.6317
C 0.7967 -0.0096 0.0951
O 0.6937 -1.2101 3.6341
H 1.8061 -0.3925 -0.0544
C 1.2950 -0.8492 2.4881
C -0.0465 0.0455 -2.3917

Structure: O=C(O)[C@H]1C(=O)N[C@@H]1C1CCC1

20
C7H9F2PS
C -0.8464 -1.3911 -0.7513
C -0.9888 0.6995 -1.7300
C 0.1643 -0.2270 2.8761
H -1.9843 1.4026 -3.4881
F -0.2637 2.3667 -3.2134
H 2.4546 0.4211 1.2385
H 2.9273 -1.1066 0.4679
H 0.3217 0.8220 2.6245
H -2.0231 -0.9871 -2.5872
H 0.6906 -0.4524 3.8037
C -1.3658 1.7798 -2.6749
H -1.0293 -2.4473 -0.6225
H 3.0628 -0.9255 2.2193
C -0.0583 -0.6717 0.1124
P 0.7784 -1.3619 1.5678
C 2.4634 -0.6637 1.3476
C -1.3807 -0.6075 -1.8066
H -0.8985 -0.3999 3.0363
F -2.0517 2.7695 -2.0423
S 0.0276 0.9804 -0.3776

Structure: CP(C)c1ccc(C(F)F)s1

19
C10H8O
O 1.2676 -3.8315 -0.7221
C 0.9351 -1.5441 -1.3831
C 1.4101 -2.6591 -0.4811
C -1.2515 -0.9487 -0.2975
C -2.0548 -0.0956 0.4491
C -1.5603 1.1240 0.8928
H 1.8173 -1.0184 -1.7548
H 1.5655 0.9283 -0.4054
H 1.1012 4.7466 1.7226
C 0.0595 -0.5890 -0.6147
H -1.6402 -1.8999 -0.6374
H 0.4108 -1.9877 -2.2276
H 1.9008 -2.3288 0.4526
C 0.5529 0.6311 -0.1671
C 0.7121 3.8138 1.3981
C 0.2712 2.7524 1.0291
H -3.0694 -0.3815 0.6866
H -2.1785 1.7924 1.4741
C -0.2494 1.4957 0.5857

Structure: C#Cc1cccc(CC=O)c1

18
C5H10ClNO
C 1.0089 -0.3729 0.3406
H 0.9168 -0.0920 1.3963
H -1.2146 -1.5064 1.6493
H -3.3311 0.8846 -0.0080
H -2.0405 1.5952 -1.0237
C -1.4120 -1.2659 0.6143
C 2.8701 1.0026 0.0972
H -2.1234 -1.8978 0.1006
H 2.8077 1.3696 1.1260
C -0.3471 -0.6458 -0.2190
Cl -2.9389 -0.3688 -1.9563
O 1.5951 0.6715 -0.4014
H 3.2745 1.7847 -0.5379
H -0.3850 -0.8691 -1.2783
N -1.4333 0.1567 0.3106
H 3.5400 0.1375 0.0737
C -2.4184 0.6912 -0.5601
H 1.6313 -1.2749 0.2760

Structure: COC[C@H]1C[N@]1CCl